**Conformers, computed (gas phase, atoms numbered as in the SMILES, hydrogens last, from a machine-learned potential, ±0.4 kJ/mol)**

CC(=O)N/C=C\C(=O)CN:

{"conformer": "1", "shape": "C1-C2-N4-C5 179°; C2-N4-C5-C6 180°; C5-C6-C7-O8 0°; C6-C7-C9-N10 180°; C7-C9-N10-H19 56°; hydrogen bond N4-H···O8 1.92 Å", "delta_e_kj_per_mol": 0.00}
{"conformer": "2", "shape": "C1-C2-N4-C5 -178°; C2-N4-C5-C6 -180°; C5-C6-C7-O8 0°; C6-C7-C9-N10 -167°; C7-C9-N10-H19 -28°; hydrogen bond N4-H···O8 1.93 Å", "delta_e_kj_per_mol": 2.79}
{"conformer": "3", "shape": "C1-C2-N4-C5 177°; C2-N4-C5-C6 -180°; C5-C6-C7-O8 0°; C6-C7-C9-N10 26°; C7-C9-N10-H19 76°; hydrogen bond N4-H···O8 1.90 Å", "delta_e_kj_per_mol": 6.89}
{"conformer": "4", "shape": "C1-C2-N4-C5 0°; C2-N4-C5-C6 180°; C5-C6-C7-O8 0°; C6-C7-C9-N10 180°; C7-C9-N10-H19 -57°; hydrogen bond N4-H···O8 1.95 Å", "delta_e_kj_per_mol": 12.53}
{"conformer": "5", "shape": "C1-C2-N4-C5 -1°; C2-N4-C5-C6 -180°; C5-C6-C7-O8 0°; C6-C7-C9-N10 29°; C7-C9-N10-H19 -167°; hydrogen bond N4-H···O8 1.94 Å", "delta_e_kj_per_mol": 19.16}

CC(=O)N/C=C/C(=O)CO:

{"conformer": "1", "shape": "C1-C2-N4-C5 178°; C2-N4-C5-C6 180°; C5-C6-C7-O8 -180°; C6-C7-C9-O10 -179°; C7-C9-O10-H19 -1°; hydrogen bond O10-H···O8 1.97 Å", "delta_e_kj_per_mol": 0.00}
{"conformer": "2", "shape": "C1-C2-N4-C5 0°; C2-N4-C5-C6 180°; C5-C6-C7-O8 0°; C6-C7-C9-O10 -180°; C7-C9-O10-H19 0°; hydrogen bond O10-H···O8 2.00 Å", "delta_e_kj_per_mol": 0.70}
{"conformer": "3", "shape": "C1-C2-N4-C5 177°; C2-N4-C5-C6 180°; C5-C6-C7-O8 0°; C6-C7-C9-O10 180°; C7-C9-O10-H19 0°; hydrogen bond O10-H···O8 2.00 Å", "delta_e_kj_per_mol": 0.98}
{"conformer": "4", "shape": "C1-C2-N4-C5 -178°; C2-N4-C5-C6 0°; C5-C6-C7-O8 0°; C6-C7-C9-O10 180°; C7-C9-O10-H19 1°; hydrogen bond O10-H···O8 2.00 Å", "delta_e_kj_per_mol": 2.10}
{"conformer": "5", "shape": "C1-C2-N4-C5 0°; C2-N4-C5-C6 180°; C5-C6-C7-O8 -180°; C6-C7-C9-O10 -180°; C7-C9-O10-H19 0°; hydrogen bond O10-H···O8 1.97 Å", "delta_e_kj_per_mol": 6.60}